**Conformers of CC(=O)CC#CCC(F)(F)F, calculated (isolated molecules, atoms numbered as in the SMILES, hydrogens last, ±0.4 kJ/mol)**

conformer  shape                                energy above the lowest (kJ/mol)
1          C1-C2-C4-C5 35°; C6-C7-C8-F9 -61°    0.0
2          C1-C2-C4-C5 39°; C6-C7-C8-F9 178°    0.2
3          C1-C2-C4-C5 38°; C6-C7-C8-F9 60°     1.5
4          C1-C2-C4-C5 -39°; C6-C7-C8-F9 -180°  2.7
5          C1-C2-C4-C5 -179°; C6-C7-C8-F9 -60°  4.7